Conformers of CC[C@@H]1OCOc2c(OCn3ncnc3S(C)(=O)=O)cccc21, computed (isolated molecules, atoms numbered as in the SMILES, hydrogens last, ±0.004 eV):

| conformer | shape | energy above the lowest (eV) |
| --- | --- | --- |
| 1 | C1-C2-C3-O4 -61°; C7-C8-O9-C10 -171°; C8-O9-C10-N11 72°; O9-C10-N11-N12 -111°; N14-C15-S16-C17 93° | 0.000 |
| 2 | C1-C2-C3-O4 64°; C7-C8-O9-C10 -164°; C8-O9-C10-N11 165°; O9-C10-N11-N12 107°; N14-C15-S16-C17 -83° | 0.013 |
| 3 | C1-C2-C3-O4 -60°; C7-C8-O9-C10 78°; C8-O9-C10-N11 -177°; O9-C10-N11-N12 -86°; N14-C15-S16-C17 97° | 0.047 |
| 4 | C1-C2-C3-O4 -60°; C7-C8-O9-C10 53°; C8-O9-C10-N11 146°; O9-C10-N11-N12 111°; N14-C15-S16-C17 31° | 0.049 |
| 5 | C1-C2-C3-O4 -60°; C7-C8-O9-C10 180°; C8-O9-C10-N11 71°; O9-C10-N11-N12 -123°; N14-C15-S16-C17 -25° | 0.079 |